# Computed reaction thermochemistry (gas phase, 298.15 K, ±0.04 eV)

reaction: ΔH (eV); Gibbs energy of reaction (eV)
Nc1ccc(-c2ccccc2)o1 + 2 water, O ⇌ O=[N+]([O-])c1ccc(-c2ccccc2)o1 + 3 hydrogen, [H][H]: 4.932; 4.805
O=[N+]([O-])c1ccc(-c2ccccc2Cl)o1 + hydrogen chloride, Cl ⇌ O=[N+]([O-])c1ccc(-c2ccccc2)o1 + chlorine, ClCl: 1.173; 1.135
O=[N+]([O-])c1ccc(-c2ccc([N+](=O)[O-])o2)cc1 + water, O ⇌ O=[N+]([O-])c1ccc(-c2ccccc2)o1 + nitric acid, O[N+](=O)[O-]: 1.270; 1.207
O=[N+]([O-])c1oc(-c2ccccc2)cc1Cl + hydrogen chloride, Cl ⇌ O=[N+]([O-])c1ccc(-c2ccccc2)o1 + chlorine, ClCl: 1.007; 0.986
O=[N+]([O-])c1cc([N+](=O)[O-])c(-c2ccccc2)o1 + water, O ⇌ O=[N+]([O-])c1ccc(-c2ccccc2)o1 + nitric acid, O[N+](=O)[O-]: 0.935; 0.870
O=[N+]([O-])c1ccc(Cc2ccccc2[N+](=O)[O-])o1 + water, O ⇌ O=[N+]([O-])c1ccc(Cc2ccccc2)o1 + nitric acid, O[N+](=O)[O-]: 1.210; 1.115
Nc1ccc(Cc2ccccc2)o1 + 2 water, O ⇌ O=[N+]([O-])c1ccc(Cc2ccccc2)o1 + 3 hydrogen, [H][H]: 4.889; 4.770
O=[N+]([O-])c1cccc(Cc2ccc([N+](=O)[O-])o2)c1 + water, O ⇌ O=[N+]([O-])c1ccc(Cc2ccccc2)o1 + nitric acid, O[N+](=O)[O-]: 1.281; 1.200
O=[N+]([O-])c1ccc(C(Cl)c2ccccc2)o1 + hydrogen chloride, Cl ⇌ O=[N+]([O-])c1ccc(Cc2ccccc2)o1 + chlorine, ClCl: 1.119; 1.089
O=[N+]([O-])c1cc(Cl)c(Cc2ccccc2)o1 + hydrogen chloride, Cl ⇌ O=[N+]([O-])c1ccc(Cc2ccccc2)o1 + chlorine, ClCl: 1.093; 1.062
O=[N+]([O-])c1ccc(Cc2ccccc2Cl)o1 + hydrogen chloride, Cl ⇌ O=[N+]([O-])c1ccc(Cc2ccccc2)o1 + chlorine, ClCl: 1.278; 1.238
Cc1ccc([N+](=O)[O-])o1 + toluene, Cc1ccccc1 ⇌ O=[N+]([O-])c1ccc(Cc2ccccc2)o1 + methane, C: -0.100; 0.043
O=[N+]([O-])c1cc(S)oc1[N+](=O)[O-] + water, O ⇌ O=[N+]([O-])c1ccc(S)o1 + nitric acid, O[N+](=O)[O-]: 0.699; 0.643
Nc1ccc(S)o1 + 2 water, O ⇌ O=[N+]([O-])c1ccc(S)o1 + 3 hydrogen, [H][H]: 5.020; 4.875
O=[N+]([O-])c1cc([N+](=O)[O-])c(S)o1 + water, O ⇌ O=[N+]([O-])c1ccc(S)o1 + nitric acid, O[N+](=O)[O-]: 1.112; 1.026
O=[N+]([O-])c1cc(Cl)c(S)o1 + hydrogen chloride, Cl ⇌ O=[N+]([O-])c1ccc(S)o1 + chlorine, ClCl: 1.079; 1.058
OB(O)c1occc1Cl + hydrogen chloride, Cl ⇌ 2-dihydroxyborylfuran, OB(O)c1ccco1 + chlorine, ClCl: 1.134; 1.106
O=[N+]([O-])c1ccoc1B(O)O + water, O ⇌ 2-dihydroxyborylfuran, OB(O)c1ccco1 + nitric acid, O[N+](=O)[O-]: 1.236; 1.149
OB(O)c1cc(Cl)co1 + hydrogen chloride, Cl ⇌ 2-dihydroxyborylfuran, OB(O)c1ccco1 + chlorine, ClCl: 1.119; 1.103
O=[N+]([O-])c1ccc(B(O)O)o1 + water, O ⇌ 2-dihydroxyborylfuran, OB(O)c1ccco1 + nitric acid, O[N+](=O)[O-]: 1.099; 1.046